Geometry (calculated, isolated molecules, Å, at the energy minimum)

**CN(C)[C@@H]1CO[C@H](C#N)C1, C7H12N2O**

22
CN(C)[C@@H]1CO[C@H](C#N)C1 C7H12N2O
C -2.376 -0.073 -0.245
C 2.122 -0.391 0.963
N 1.241 -0.087 -0.154
C -1.075 0.530 -0.818
H -3.223 0.607 -0.300
H 2.267 0.475 1.627
C 1.853 0.939 -0.984
O -2.130 -0.339 1.122
H 2.013 1.877 -0.430
H 3.094 -0.695 0.580
H -0.564 -1.680 0.839
H 1.226 1.152 -1.847
H 2.817 0.584 -1.344
C -2.746 -1.319 -0.952
N -3.023 -2.292 -1.510
C -0.057 0.355 0.322
H -0.742 -0.022 -1.694
H 0.035 1.300 0.883
C -0.751 -0.668 1.217
H -1.220 1.572 -1.091
H -0.481 -0.610 2.266
H 1.719 -1.214 1.550

Rotational constants (GHz): 2.516, 0.821, 0.759

**O=C(S)CCC(=O)c1ccc([N+](=O)[O-])cc1, C10H9NO4S**

25
O=C(S)CCC(=O)c1ccc([N+](=O)[O-])cc1 C10H9NO4S
C -0.593 0.024 1.457
H 0.488 2.299 -5.293
H -1.537 0.495 1.225
O 2.500 -1.349 4.697
C -0.209 -0.096 2.787
H 2.071 -1.423 -0.048
H -1.492 -0.491 -3.366
C 1.450 -1.058 0.756
C -0.557 1.424 -3.447
S -0.395 1.297 -5.216
H -2.274 -0.215 -0.950
C -1.589 0.476 -2.874
H -2.572 0.877 -3.128
C 1.006 -0.697 3.067
H -0.827 0.264 3.594
N 1.419 -0.827 4.473
C 0.230 -0.456 0.439
H -1.445 1.334 -0.906
O 0.068 2.209 -2.783
C 1.849 -1.182 2.077
H 2.786 -1.639 2.350
C -1.438 0.348 -1.372
C -0.150 -0.358 -1.006
O 0.557 -0.849 -1.861
O 0.654 -0.406 5.327

Rotational constants (GHz): 1.788, 0.160, 0.155

**CO[C@@H]1CCS[C@H]2CCCC[C@H]2C1, C11H20OS**

33
CO[C@@H]1CCS[C@H]2CCCC[C@H]2C1 C11H20OS
C 0.040 1.404 0.074
C -1.740 -1.322 2.161
H -1.792 0.834 1.970
H -1.667 1.750 -3.483
H -1.243 -3.427 2.127
C -0.615 0.055 0.349
H 0.987 2.627 -1.377
C -1.183 2.054 -2.559
C 2.743 0.351 -0.163
H 0.368 -3.271 0.233
H 2.735 1.355 -2.039
H -1.488 -0.050 -0.308
H -0.853 3.093 -2.652
C -0.330 -2.458 0.437
O -0.086 1.190 -2.367
C 0.298 -1.128 0.012
H -2.645 -1.468 1.563
H 2.847 1.208 0.502
H 0.442 -1.161 -1.065
H 3.745 -0.005 -0.398
H -2.048 -1.317 3.207
C -1.096 0.010 1.799
H -1.207 -2.618 -0.198
C 0.743 1.561 -1.273
H 0.769 1.608 0.862
S 1.954 -1.013 0.765
H -1.907 1.988 -1.743
C -0.774 -2.470 1.894
H 1.819 -0.124 -2.051
C 2.040 0.756 -1.449
H -0.234 0.178 2.451
H 0.096 -2.372 2.548
H -0.718 2.185 0.169

Rotational constants (GHz): 1.005, 0.579, 0.443

**C/N=C\C=C/c1ccc(N)cc1, C10H12N2**

24
C/N=C\C=C/c1ccc(N)cc1 C10H12N2
C -0.348 -2.129 -0.941
H -1.278 -2.602 -1.226
C -2.284 3.541 1.574
N 0.885 -3.850 -2.121
H -3.286 3.957 1.641
C 2.054 -2.080 -0.948
C 0.863 -2.680 -1.366
H 2.958 -0.502 0.169
C -0.041 1.846 1.120
N -2.172 2.785 0.334
C -0.368 -0.995 -0.144
H 0.123 2.636 1.841
H -1.576 4.373 1.578
H -1.319 -0.611 0.197
C 0.851 0.836 1.088
C 0.818 -0.367 0.254
H -2.100 2.931 2.460
H -1.113 1.450 -0.734
H 1.714 -3.978 -2.675
H 0.049 -4.021 -2.654
C 2.025 -0.952 -0.146
C -1.164 2.011 0.196
H 3.002 -2.508 -1.246
H 1.707 0.911 1.750

Rotational constants (GHz): 2.695, 0.407, 0.363